## Computed bond dissociation enthalpies (isolated molecules, 298.15 K, some bonds left out, machine-learned potential, ±0.7 kcal/mol)

### O=C(CC(F)(F)F)OB(O)C1NCOCC2COCCC21

| bond | radicals formed | bond dissociation enthalpy (kcal/mol) |
| --- | --- | --- |
| C-C | O=[C]OB(O)C1NCOCC2COCCC21 + [CH2]C(F)(F)F | 90.8 |
| C-C | [CH2]C(=O)OB(O)C1NCOCC2COCCC21 + F[C](F)F | 92.2 |
| C-F | O=C(C[C](F)F)OB(O)C1NCOCC2COCCC21 + fluorine atom, [F] | 126.9 |
| C-O | O=[C]CC(F)(F)F + [O]B(O)C1NCOCC2COCCC21 | 94.4 |
| B-O | [O]C(=O)CC(F)(F)F + O[B]C1NCOCC2COCCC21 | 138.9 |
| B-O | O=C(CC(F)(F)F)O[B]C1NCOCC2COCCC21 + hydroxyl radical, [OH] | 155.5 |
| C-H | O=C([CH]C(F)(F)F)OB(O)C1NCOCC2COCCC21 + hydrogen atom, [H] | 99.5 |
| O-H | [O]B(OC(=O)CC(F)(F)F)C1NCOCC2COCCC21 + hydrogen atom, [H] | 105.7 |
| C-H | O=C(CC(F)(F)F)OB(O)[C]1NCOCC2COCCC12 + hydrogen atom, [H] | 75.4 |
| N-H | O=C(CC(F)(F)F)OB(O)C1[N]COCC2COCCC21 + hydrogen atom, [H] | 91.8 |
| C-H | O=C(CC(F)(F)F)OB(O)C1N[CH]OCC2COCCC21 + hydrogen atom, [H] | 92.1 |
| C-H | O=C(CC(F)(F)F)OB(O)C1NCO[CH]C2COCCC21 + hydrogen atom, [H] | 95.2 |
| C-H | O=C(CC(F)(F)F)OB(O)C1NCOC[C]2COCCC21 + hydrogen atom, [H] | 98.4 |
| C-H | O=C(CC(F)(F)F)OB(O)C1NCOCC2[CH]OCCC21 + hydrogen atom, [H] | 97.7 |
| C-H | O=C(CC(F)(F)F)OB(O)C1NCOCC2CO[CH]CC21 + hydrogen atom, [H] | 96.0 |
| C-H | O=C(CC(F)(F)F)OB(O)C1NCOCC2COC[CH]C21 + hydrogen atom, [H] | 99.7 |
| C-H | O=C(CC(F)(F)F)OB(O)C1NCOCC2COCC[C]21 + hydrogen atom, [H] | 97.6 |

### O=C(CC(NO)S(=O)(=O)c1nnno1)c1ccccn1

| bond | radicals formed | bond dissociation enthalpy (kcal/mol) |
| --- | --- | --- |
| C-C | O=[C]c1ccccn1 + [CH2]C(NO)S(=O)(=O)c1nnno1 | 89.5 |
| C-C | [CH2]C(=O)c1ccccn1 + O=S(=O)([CH]NO)c1nnno1 | 78.8 |
| C-N | O=C(C[CH]S(=O)(=O)c1nnno1)c1ccccn1 + [NH]O | 69.9 |
| N-O | [NH]C(CC(=O)c1ccccn1)S(=O)(=O)c1nnno1 + hydroxyl radical, [OH] | 66.2 |
| C-S | O=C(C[CH]NO)c1ccccn1 + O=[S](=O)c1nnno1 | 70.7 |
| C-C | O=[C]CC(NO)S(=O)(=O)c1nnno1 + [c]1ccccn1 | 97.7 |
| C-H | O=C([CH]C(NO)S(=O)(=O)c1nnno1)c1ccccn1 + hydrogen atom, [H] | 96.4 |
| C-H | O=C(C[C](NO)S(=O)(=O)c1nnno1)c1ccccn1 + hydrogen atom, [H] | 89.1 |
| N-H | O=C(CC([N]O)S(=O)(=O)c1nnno1)c1ccccn1 + hydrogen atom, [H] | 87.2 |
| O-H | [O]NC(CC(=O)c1ccccn1)S(=O)(=O)c1nnno1 + hydrogen atom, [H] | 79.9 |
| C-H | O=C(CC(NO)S(=O)(=O)c1nnno1)c1[c]cccn1 + hydrogen atom, [H] | 115.3 |
| C-H | O=C(CC(NO)S(=O)(=O)c1nnno1)c1c[c]ccn1 + hydrogen atom, [H] | 112.6 |
| C-H | O=C(CC(NO)S(=O)(=O)c1nnno1)c1cc[c]cn1 + hydrogen atom, [H] | 114.0 |
| C-H | O=C(CC(NO)S(=O)(=O)c1nnno1)c1ccc[c]n1 + hydrogen atom, [H] | 108.6 |